## Conformers (calculated, gas phase, atoms numbered as in the SMILES, hydrogens last, ±0.1 kcal/mol)

### N#CCCOC(=O)Cc1ccc([N+](=O)[O-])cc1

| conformer | shape | relative energy (kcal/mol) |
| --- | --- | --- |
| 1 | C2-C3-C4-O5 -58°; C3-C4-O5-C6 -79°; C4-O5-C6-O7 -6°; O5-C6-C8-C9 -89°; C6-C8-C9-C10 -98° | 0.00 |
| 2 | C2-C3-C4-O5 57°; C3-C4-O5-C6 79°; C4-O5-C6-O7 -1°; O5-C6-C8-C9 -87°; C6-C8-C9-C10 -70° | 0.99 |
| 3 | C2-C3-C4-O5 57°; C3-C4-O5-C6 76°; C4-O5-C6-O7 1°; O5-C6-C8-C9 -180°; C6-C8-C9-C10 85° | 1.30 |
| 4 | C2-C3-C4-O5 -62°; C3-C4-O5-C6 -177°; C4-O5-C6-O7 0°; O5-C6-C8-C9 -71°; C6-C8-C9-C10 -80° | 1.34 |
| 5 | C2-C3-C4-O5 -63°; C3-C4-O5-C6 179°; C4-O5-C6-O7 0°; O5-C6-C8-C9 -85°; C6-C8-C9-C10 -76° | 1.35 |

### N#CCOC(=O)CC(=O)OO

| conformer | shape | relative energy (kcal/mol) |
| --- | --- | --- |
| 1 | C2-C3-O4-C5 79°; C3-O4-C5-O6 -3°; O4-C5-C7-C8 -70°; C5-C7-C8-O9 -21°; C7-C8-O10-O11 177°; hydrogen bond O11-H···O9 1.86 Å | 0.00 |
| 2 | C2-C3-O4-C5 -80°; C3-O4-C5-O6 -2°; O4-C5-C7-C8 164°; C5-C7-C8-O9 -77°; C7-C8-O10-O11 -179°; hydrogen bond O11-H···O9 1.86 Å | 0.29 |
| 3 | C2-C3-O4-C5 176°; C3-O4-C5-O6 -4°; O4-C5-C7-C8 -81°; C5-C7-C8-O9 -3°; C7-C8-O10-O11 179°; hydrogen bond O11-H···O9 1.87 Å | 0.31 |
| 4 | C2-C3-O4-C5 -180°; C3-O4-C5-O6 0°; O4-C5-C7-C8 170°; C5-C7-C8-O9 -80°; C7-C8-O10-O11 -179°; hydrogen bond O11-H···O9 1.86 Å | 0.36 |
| 5 | C2-C3-O4-C5 -176°; C3-O4-C5-O6 0°; O4-C5-C7-C8 130°; C5-C7-C8-O9 -48°; C7-C8-O10-O11 177°; hydrogen bond O11-H···O9 1.86 Å | 0.65 |

### N#CCOC(=O)CC(N)=O

| conformer | shape | relative energy (kcal/mol) |
| --- | --- | --- |
| 1 | C2-C3-O4-C5 -77°; C3-O4-C5-O6 -2°; O4-C5-C7-C8 144°; C5-C7-C8-N9 35°; C7-C8-N9-H15 -178°; hydrogen bond N9-H···O6 2.04 Å | 0.00 |
| 2 | C2-C3-O4-C5 176°; C3-O4-C5-O6 1°; O4-C5-C7-C8 -150°; C5-C7-C8-N9 -29°; C7-C8-N9-H15 10°; hydrogen bond N9-H···O6 2.02 Å | 0.45 |
| 3 | C2-C3-O4-C5 -80°; C3-O4-C5-O6 3°; O4-C5-C7-C8 75°; C5-C7-C8-N9 -168°; C7-C8-N9-H15 -177° | 2.27 |
| 4 | C2-C3-O4-C5 175°; C3-O4-C5-O6 -6°; O4-C5-C7-C8 -77°; C5-C7-C8-N9 169°; C7-C8-N9-H15 -9° | 2.44 |